Bond dissociation enthalpies of CN=C(CCF)OC (calculated, isolated molecules, 298.15 K, ±0.5 kcal/mol)

| bond | radicals formed | bond dissociation enthalpy (kcal/mol) |
| --- | --- | --- |
| C-O | CN=C([O])CCF + [CH3] (methyl radical) | 71.1 |
| C-N | [CH3] (methyl radical) + COC(=[N])CCF | 79.2 |
| C-C | [CH2]C(=NC)OC + [CH2]F | 84.5 |
| C-H | [CH2]N=C(CCF)OC + [H] (hydrogen atom) | 89.7 |
| C-C | CN=[C]OC + [CH2]CF | 93.7 |
| C-H | CN=C([CH]CF)OC + [H] (hydrogen atom) | 94.4 |
| C-O | CN=[C]CCF + C[O] (methoxy radical) | 94.8 |
| C-H | [CH2]OC(CCF)=NC + [H] (hydrogen atom) | 99.0 |
| C-H | CN=C(C[CH]F)OC + [H] (hydrogen atom) | 99.9 |
| C-F | [CH2]CC(=NC)OC + [F] (fluorine atom) | 113.1 |